# Effects of one substituent (computed, isolated molecules, 298.15 K, ±0.5 kcal/mol)

## Bond dissociation enthalpy

substituent	molecule	product	bond dissociation enthalpy (kcal/mol)
amino	NC(CF)C(=O)O	N[C](CF)C(=O)O + [H]	79.2
4-aminophenyl	Nc1ccc(C(CF)C(=O)O)cc1	Nc1ccc([C](CF)C(=O)O)cc1 + [H]	85.4
methyl	CC(CF)C(=O)O	C[C](CF)C(=O)O + [H]	91.7
carboxy	O=C(O)C(CF)C(=O)O	O=C(O)[C](CF)C(=O)O + [H]	92.2
carboxymethyl	O=C(O)CC(CF)C(=O)O	O=C(O)C[C](CF)C(=O)O + [H]	93.1
H	O=C(O)CCF	O=C(O)[CH]CF + [H]	95.8

substituent	molecule	product	bond dissociation enthalpy (kcal/mol)
dimethylamino	COc1ccc(N(C)C)[nH]1	COC1=CC=C(N(C)C)[N]1 + [H]	66.5
hydroxy	COc1ccc(O)[nH]1	COC1=CC=C(O)[N]1 + [H]	68.1
2-thienyl	COc1ccc(-c2cccs2)[nH]1	COC1=CC=C(c2cccs2)[N]1 + [H]	73.2
bromo	COc1ccc(Br)[nH]1	COC1=CC=C(Br)[N]1 + [H]	77.0
isopropyl	COc1ccc(C(C)C)[nH]1	COC1=CC=C(C(C)C)[N]1 + [H]	78.0
cyano	COc1ccc(C#N)[nH]1	COC1=CC=C(C#N)[N]1 + [H]	82.2
methylsulfonyl	COc1ccc(S(C)(=O)=O)[nH]1	COC1=CC=C(S(C)(=O)=O)[N]1 + [H]	84.5
methoxycarbonyl	COC(=O)c1ccc(OC)[nH]1	COC(=O)C1=CC=C(OC)[N]1 + [H]	86.2

## Proton affinity

substituent	molecule	product	proton affinity (kcal/mol)
methylsulfonyl	COc1nc(S(C)(=O)=O)co1	COc1[nH+]c(S(C)(=O)=O)co1	208.6
chloro	COc1nc(Cl)co1	COc1[nH+]c(Cl)co1	211.0
acetyl	COc1nc(C(C)=O)co1	COc1[nH+]c(C(C)=O)co1	216.0
methoxycarbonyl	COC(=O)c1coc(OC)n1	COC(=O)c1coc(OC)[nH+]1	217.6
methylthio	COc1nc(SC)co1	COc1[nH+]c(SC)co1	218.5
ethyl	CCc1coc(OC)n1	CCc1coc(OC)[nH+]1	221.4
benzyl	COc1nc(Cc2ccccc2)co1	COc1[nH+]c(Cc2ccccc2)co1	223.5
aminomethyl	COc1nc(CN)co1	COc1[nH+]c(CN)co1	224.2